A distorted molecule: computed forces (eV/Å, ±0.009) and positions (Å); atoms in the order of the SMILES, hydrogens last

## C[S@](=O)C/C(=N/O)c1ccco1

Energy above the relaxed shape: 0.412 eV

atom Fx Fy Fz x y z
C1 0.576 -0.267 -0.593 -1.057 1.464 2.380
S2 -1.804 -0.467 0.950 -1.402 1.746 0.624
O3 1.158 -0.228 -0.349 -2.812 2.285 0.625
C4 -0.505 0.836 -0.798 -1.597 -0.066 0.248
C5 -1.043 0.237 -0.076 -0.284 -0.756 0.178
N6 -0.076 -0.545 1.124 -0.083 -1.545 1.152
O7 0.356 -1.230 1.175 1.142 -2.170 1.104
C8 2.772 -0.825 -1.219 0.586 -0.514 -0.915
C9 -2.966 0.858 0.903 1.896 -0.938 -1.265
C10 2.315 0.406 -2.000 2.166 -0.304 -2.464
C11 -0.425 -2.009 2.476 1.122 0.480 -2.830
O12 -0.742 1.344 -0.439 0.140 0.281 -1.897
H13 -0.530 -0.189 -0.077 -1.874 0.951 2.852
H14 0.198 0.052 0.088 -0.162 0.855 2.460
H15 0.186 0.610 0.258 -0.923 2.422 2.833
H16 0.453 0.164 -0.071 -2.304 -0.500 0.966
H17 0.090 -0.043 0.215 -2.074 -0.034 -0.740
H18 0.206 0.856 -1.174 1.087 -2.769 1.893
H19 0.888 -0.753 0.582 2.460 -1.604 -0.698
H20 -0.794 0.106 0.512 3.106 -0.397 -3.042
H21 -0.311 1.087 -1.486 0.867 1.099 -3.610